**Effects of one substituent (computed, gas phase, 298.15 K, ±2 kJ/mol)**

Bond dissociation enthalpy:

| substituent | molecule | product | bond dissociation enthalpy (kJ/mol) |
| --- | --- | --- | --- |
| cyano | N#CCC(O)CO | N#C[CH]C(O)CO + [H] | 399 |
| H | CC(O)CO | [CH2]C(O)CO + [H] | 427 |
| propargyl | C#CCCC(O)CO | C#CC[CH]C(O)CO + [H] | 424 |
| difluoromethyl | OCC(O)CC(F)F | OCC(O)[CH]C(F)F + [H] | 430 |
| acetyl | CC(=O)CC(O)CO | CC(=O)[CH]C(O)CO + [H] | 394 |
| aminomethyl | NCCC(O)CO | NC[CH]C(O)CO + [H] | 424 |
| 4-chlorophenyl | OCC(O)Cc1ccc(Cl)cc1 | OCC(O)[CH]c1ccc(Cl)cc1 + [H] | 375 |
| dihydroxyboryl | OCC(O)CB(O)O | OCC(O)[CH]B(O)O + [H] | 406 |
| isopropyl | CC(C)CC(O)CO | CC(C)[CH]C(O)CO + [H] | 419 |
| ethynyl | C#CCC(O)CO | C#C[CH]C(O)CO + [H] | 378 |
| benzyl | OCC(O)CCc1ccccc1 | OCC(O)[CH]Cc1ccccc1 + [H] | 417 |
| fluoro | OCC(O)CF | OCC(O)[CH]F + [H] | 423 |
| propynyl | CC#CCC(O)CO | CC#C[CH]C(O)CO + [H] | 378 |
| hydroxy | OCC(O)CO | O[CH]C(O)CO + [H] | 392 |
| methoxymethyl | COCCC(O)CO | COC[CH]C(O)CO + [H] | 420 |
| 4-(trifluoromethyl)phenyl | OCC(O)Cc1ccc(C(F)(F)F)cc1 | OCC(O)[CH]c1ccc(C(F)(F)F)cc1 + [H] | 377 |
| methylthio | CSCC(O)CO | CS[CH]C(O)CO + [H] | 395 |
| cyclobutyl | OCC(O)CC1CCC1 | OCC(O)[CH]C1CCC1 + [H] | 415 |
| vinyl | C=CCC(O)CO | C=C[CH]C(O)CO + [H] | 367 |
| fluoromethyl | OCC(O)CCF | OCC(O)[CH]CF + [H] | 418 |

Proton affinity:

| substituent | molecule | product | proton affinity (kJ/mol) |
| --- | --- | --- | --- |
| tert-butyl | CN1CCC(C(C)(C)C)C1 | C[NH+]1CCC(C(C)(C)C)C1 | 976 |
| hydroxymethyl | CN1CCC(CO)C1 | C[NH+]1CCC(CO)C1 | 992 |
| chloro | CN1CCC(Cl)C1 | C[NH+]1CCC(Cl)C1 | 951 |
| dimethylamino | CN1CCC(N(C)C)C1 | CN(C)C1CC[NH+](C)C1 | 983 |
| fluoro | CN1CCC(F)C1 | C[NH+]1CCC(F)C1 | 949 |
| acetamido | CC(=O)NC1CCN(C)C1 | CC(=O)NC1CC[NH+](C)C1 | 1012 |
| phenyl | CN1CCC(c2ccccc2)C1 | C[NH+]1CCC(c2ccccc2)C1 | 965 |
| formyl | CN1CCC(C=O)C1 | C[NH+]1CCC(C=O)C1 | 968 |
| hydroxy | CN1CCC(O)C1 | C[NH+]1CCC(O)C1 | 967 |
| H | CN1CCCC1 | C[NH+]1CCCC1 | 962 |
| nitro | CN1CCC([N+](=O)[O-])C1 | C[NH+]1CCC([N+](=O)[O-])C1 | 937 |
| ethyl | CCC1CCN(C)C1 | CCC1CC[NH+](C)C1 | 969 |
| mercapto | CN1CCC(S)C1 | C[NH+]1CCC(S)C1 | 962 |
| methoxycarbonyl | COC(=O)C1CCN(C)C1 | COC(=O)C1CC[NH+](C)C1 | 986 |
| methoxy | COC1CCN(C)C1 | COC1CC[NH+](C)C1 | 978 |
| cyclopropyl | CN1CCC(C2CC2)C1 | C[NH+]1CCC(C2CC2)C1 | 974 |
| bromo | CN1CCC(Br)C1 | C[NH+]1CCC(Br)C1 | 952 |
| methylthio | CSC1CCN(C)C1 | CSC1CC[NH+](C)C1 | 962 |
| cyano | CN1CCC(C#N)C1 | C[NH+]1CCC(C#N)C1 | 923 |
| carbamoyl | CN1CCC(C(N)=O)C1 | C[NH+]1CCC(C(N)=O)C1 | 992 |